Computed reaction energies (isolated molecules, 298.15 K, machine-learned potential, ±3 kJ/mol):

reaction: ΔH (kJ/mol) | Gibbs energy of reaction (kJ/mol)
- CSC(CCN)COC(C)=O + 2 O ⇌ CSC(CC[N+](=O)[O-])COC(C)=O + 3 [H][H]: 418.7 | 406.4
- CSC(Cl)(CC[N+](=O)[O-])COC(C)=O + Cl ⇌ CSC(CC[N+](=O)[O-])COC(C)=O + ClCl: 119.3 | 113.2
- CSC(COC(C)=O)CC(Cl)[N+](=O)[O-] + Cl ⇌ CSC(CC[N+](=O)[O-])COC(C)=O + ClCl: 100.4 | 96.2
- CCOC(C)=O + CSCCC[N+](=O)[O-] ⇌ CSC(CC[N+](=O)[O-])COC(C)=O + C: -23.5 | -8.9
- CC(=O)OCC(CC[N+](=O)[O-])S(C)=O + O ⇌ CSC(CC[N+](=O)[O-])COC(C)=O + OO: 210.9 | 203.1
- CCC(COC(C)=O)SC + C[N+](=O)[O-] ⇌ CSC(CC[N+](=O)[O-])COC(C)=O + C: -26.2 | -13.2
- CC(=O)O + CSC(CO)CC[N+](=O)[O-] ⇌ CSC(CC[N+](=O)[O-])COC(C)=O + O: -19.6 | -11.8
- CSCC(C#N)CCC(O)C#N ⇌ CSCC(C#N)CCC=O + C#N: 46.1 | -0.4
- CN=CCCC(C#N)CSC + O ⇌ CSCC(C#N)CCC=O + CN: 12.3 | 7.0
- CSCC(Cl)(C#N)CCC=O + Cl ⇌ CSCC(C#N)CCC=O + ClCl: 96.2 | 96.0
- CC=O + CCC(C#N)CSC ⇌ CSCC(C#N)CCC=O + C: -16.3 | -4.0
- CSCC(C#N)CCC(=O)O + O ⇌ CSCC(C#N)CCC=O + OO: 366.4 | 361.6
- CSCC(C#N)CCC(O)O ⇌ CSCC(C#N)CCC=O + O: 25.0 | -22.4
- CSCC(C#N)C(Cl)CC=O + Cl ⇌ CSCC(C#N)CCC=O + ClCl: 110.1 | 105.9
- CCC=O + CSCC(C)C#N ⇌ CSCC(C#N)CCC=O + C: -17.4 | -5.0
- CCC(CSC)N(C)C + CN ⇌ CSCC(CCN)N(C)C + C: -19.3 | -8.7
- CSCC(CCN)N(C)CCl + Cl ⇌ CSCC(CCN)N(C)C + ClCl: 142.9 | 141.7
- CSC(Cl)C(CCN)N(C)C + Cl ⇌ CSCC(CCN)N(C)C + ClCl: 119.8 | 116.1
- CC(CCN)N(C)C + CSC ⇌ CSCC(CCN)N(C)C + C: -10.2 | -3.0
- CN(C)C(CCN)CS(C)=O + O ⇌ CSCC(CCN)N(C)C + OO: 222.1 | 210.9
- CNC(=O)CCC(Cl)CSC + O ⇌ CSCC(Cl)CCC(=O)O + CN: 20.9 | 19.7
- CSCC(Cl)(Cl)CCC(=O)O + Cl ⇌ CSCC(Cl)CCC(=O)O + ClCl: 107.9 | 105.7
- CS(=O)CC(Cl)CCC(=O)O + O ⇌ CSCC(Cl)CCC(=O)O + OO: 209.2 | 202.9
- O=C(O)CCC(Cl)CSCCl + Cl ⇌ CSCC(Cl)CCC(=O)O + ClCl: 103.7 | 99.2
- COC(=O)CCC(Cl)CSC + O ⇌ CSCC(Cl)CCC(=O)O + CO: 20.8 | 15.0
- CSC=CCCC(=O)O + Cl ⇌ CSCC(Cl)CCC(=O)O: -70.4 | -21.7
- CC(Cl)CCC(=O)O + CSC ⇌ CSCC(Cl)CCC(=O)O + C: -15.3 | -5.9
- CCSC + O=C(O)CCCCl ⇌ CSCC(Cl)CCC(=O)O + C: -28.1 | -15.4
- CSCCC(Cl)(CCl)c1ccccc1 + Cl ⇌ CSCCC(CCl)c1ccccc1 + ClCl: 119.0 | 114.0
- CSCCC(CCl)c1cccc(Cl)c1 + Cl ⇌ CSCCC(CCl)c1ccccc1 + ClCl: 127.3 | 123.3
- CSCCC(c1ccccc1)C(Cl)Cl + Cl ⇌ CSCCC(CCl)c1ccccc1 + ClCl: 114.7 | 109.8
- C=C(CCSC)c1ccccc1 + Cl ⇌ CSCCC(CCl)c1ccccc1: -51.6 | -6.9
- CSCCC(CCl)c1cccc([N+](=O)[O-])c1 + O ⇌ CSCCC(CCl)c1ccccc1 + O[N+](=O)[O-]: 126.9 | 118.9
- CCCSC + ClCCc1ccccc1 ⇌ CSCCC(CCl)c1ccccc1 + C: -18.6 | -4.2
- CSCCC(CCl)c1ccc(Cl)cc1 + Cl ⇌ CSCCC(CCl)c1ccccc1 + ClCl: 122.8 | 120.6
- CSCCC(CCl)c1ccc([N+](=O)[O-])cc1 + O ⇌ CSCCC(CCl)c1ccccc1 + O[N+](=O)[O-]: 131.0 | 123.2
- CSCCC(CCN)C(O)Cl + Cl ⇌ CSCCC(CO)CCN + ClCl: 147.9 | 144.5
- CSC(Cl)CC(CO)CCN + Cl ⇌ CSCCC(CO)CCN + ClCl: 134.4 | 131.8
- C=C(CCN)CCSC + O ⇌ CSCCC(CO)CCN: -28.5 | 22.0
- CSCCC(C=O)CCN + [H][H] ⇌ CSCCC(CO)CCN: -71.4 | -28.9
- CC(CO)CCN + CCSC ⇌ CSCCC(CO)CCN + C: -3.4 | 8.9
- CCN + CSCCC(C)CO ⇌ CSCCC(CO)CCN + C: -8.1 | 4.0
- CS(=O)CCC(CO)CCN + O ⇌ CSCCC(CO)CCN + OO: 230.0 | 223.8
- CSCCC(COC(C)=O)OC(=O)CCl + Cl ⇌ CSCCC(COC(C)=O)OC(C)=O + ClCl: 93.5 | 88.7
- CC(=O)OCC(C)OC(C)=O + CCSC ⇌ CSCCC(COC(C)=O)OC(C)=O + C: -10.4 | 0.0
- CC(=O)OCC(CCS(C)=O)OC(C)=O + O ⇌ CSCCC(COC(C)=O)OC(C)=O + OO: 216.2 | 207.1
- CC(=O)O + CSCCC(CO)OC(C)=O ⇌ CSCCC(COC(C)=O)OC(C)=O + O: -17.6 | -8.6
- CC(=O)OCC(CCSCCl)OC(C)=O + Cl ⇌ CSCCC(COC(C)=O)OC(C)=O + ClCl: 113.6 | 109.6
- CC(=O)OCCOC(C)=O + CCCSC ⇌ CSCCC(COC(C)=O)OC(C)=O + C: -27.5 | -16.2
- CC(=O)O + CSCCC(O)COC(C)=O ⇌ CSCCC(COC(C)=O)OC(C)=O + O: -14.8 | -4.5
- CSCCC(CS(C)=O)c1ccccc1 + O ⇌ CSCCC(CSC)c1ccccc1 + OO: 214.6 | 209.3
- CSCCCCSC + Cc1ccccc1 ⇌ CSCCC(CSC)c1ccccc1 + C: -21.8 | -10.0
- CSCC(CCS(C)=O)c1ccccc1 + O ⇌ CSCCC(CSC)c1ccccc1 + OO: 218.0 | 210.8
- CSCCC(CSC)c1ccccc1Cl + Cl ⇌ CSCCC(CSC)c1ccccc1 + ClCl: 118.6 | 114.7
- CSCCC(Cl)(CSC)c1ccccc1 + Cl ⇌ CSCCC(CSC)c1ccccc1 + ClCl: 121.4 | 117.3
- CCSC + CSCC(C)c1ccccc1 ⇌ CSCCC(CSC)c1ccccc1 + C: -19.6 | -7.7
- CSCCC(CSCCl)c1ccccc1 + Cl ⇌ CSCCC(CSC)c1ccccc1 + ClCl: 113.3 | 110.6
- CSCCC(CSC)c1ccc([N+](=O)[O-])cc1 + O ⇌ CSCCC(CSC)c1ccccc1 + O[N+](=O)[O-]: 119.6 | 116.4